Calculated bonds broken and formed (gas phase, 298.15 K, bond dissociation enthalpies in kJ/mol, ±2 kJ/mol):

CC(C)CC(=O)CC#N + hydrogen chloride (Cl) -> CC(C)CC(=O)C(Cl)C#N + hydrogen ([H][H])
Broken: C-H in CC(C)CC(=O)CC#N 374.5, Cl-H in hydrogen chloride (Cl) 431.1
Formed: C-Cl in CC(C)CC(=O)C(Cl)C#N 274.0, H-H in hydrogen ([H][H]) 435.4
ΔH = 805.6 - 709.4 = 96.2 kJ/mol

CC(=O)CC=CCCl + hydrogen fluoride (F) -> FCCl + C=CCC(C)=O
Broken: C-C in CC(=O)CC=CCCl 416.8, F-H in hydrogen fluoride (F) 570.3
Formed: C-F in FCCl 459.0, C-H in C=CCC(C)=O 463.9
ΔH = 987.1 - 922.9 = 64.2 kJ/mol